# Enthalpies of isomers, computed (isolated molecules, 298.15 K)

## C4H5N3O4 (±2 kJ/mol)

| isomer | relative enthalpy (kJ/mol) |
| --- | --- |
| N#C[C@](O)(CC(N)=O)[N+](=O)[O-] | 0.0 |
| N#C[C@](O)(C[N+](=O)[O-])C(N)=O | 4.7 |
| NC(=O)/C=N/C(=O)C[N+](=O)[O-] | 18.7 |

## C11H12FNO2 (±1 kJ/mol)

| isomer | relative enthalpy (kJ/mol) |
| --- | --- |
| COc1ccc(CC(=O)/N=C\CF)cc1 | 0.0 |
| COc1ccc(CC(=O)/N=C/CF)cc1 | 0.0 |

## C11H11ClN2O (±3 kJ/mol)

| isomer | relative enthalpy (kJ/mol) |
| --- | --- |
| N#C[C@](N)(C[C@@H]1CO1)c1ccc(Cl)cc1 | 129.0 |
| CN(Cc1ccc(C#N)cc1)C(=O)CCl | 0.0 |
| CC(=O)N/C=C\C=N\c1ccc(Cl)cc1 | 2.7 |
| N#C[C@](N)(Cc1ccc(Cl)cc1)[C@H]1CO1 | 125.6 |
| CC(=O)C[C@](N)(C#N)c1ccc(Cl)cc1 | 8.8 |

## C11H9F3O (±3 kJ/mol)

| isomer | relative enthalpy (kJ/mol) |
| --- | --- |
| COc1ccc(C=C=CC(F)(F)F)cc1 | 165.9 |
| Cc1ccc(CC(=C=O)C(F)(F)F)cc1 | 49.7 |
| CCc1ccc2cc(C(F)(F)F)oc2c1 | 0.0 |
| C/C(=C/C=O)c1ccc(C(F)(F)F)cc1 | 33.2 |
| C=Cc1cccc(C(=O)CC(F)(F)F)c1 | 21.5 |
| C#CCc1cccc(COC(F)(F)F)c1 | 152.6 |
| C=CCC(=O)c1cccc(C(F)(F)F)c1 | 35.7 |
| O=CC/C=C/c1ccc(C(F)(F)F)cc1 | 45.7 |
| CC(=O)/C=C/c1cccc(C(F)(F)F)c1 | 9.6 |
| C=CC(=O)Cc1ccc(C(F)(F)F)cc1 | 34.2 |
| C#CCCc1cccc(OC(F)(F)F)c1 | 147.1 |
| OCC1=C[C@H]1c1ccc(C(F)(F)F)cc1 | 218.6 |

## C10H9Cl (±0.9 kJ/mol)

| isomer | relative enthalpy (kJ/mol) |
| --- | --- |
| C=C/C=C\c1ccc(Cl)cc1 | 10.4 |
| C=C/C=C/c1ccc(Cl)cc1 | 0.0 |

## C5H6ClN (±0.7 kJ/mol)

| isomer | relative enthalpy (kJ/mol) |
| --- | --- |
| CC#CC/N=C/Cl | 9.1 |
| CC#CC/N=C\Cl | 0.0 |

## C9H10F3N3O3S (±3 kJ/mol)

| isomer | relative enthalpy (kJ/mol) |
| --- | --- |
| C=Cc1c(S(N)(=O)=O)ccc(OC(F)(F)F)c1NN | 124.1 |
| O=C(O[C@H]1CC[C@@H](OC(F)(F)F)CN1)c1nncs1 | 0.0 |
| CO[C@H]1SC[C@H](OC(F)(F)F)[C@H]1Oc1ccnnn1 | 186.8 |

## C7H13NO3 (±2 kJ/mol)

| isomer | relative enthalpy (kJ/mol) |
| --- | --- |
| NC/C(O)=C/C(=O)CCCO | 105.1 |
| COC(=O)CC(=O)CN(C)C | 118.2 |
| CC(=O)OCC(=O)CN(C)C | 110.5 |
| CN(C)CC(=O)/C=C(\O)CO | 156.9 |
| NCCC(=O)/C=C(\O)CCO | 97.2 |
| CC(=O)NCC(=O)CCCO | 44.4 |
| CCCC(=O)N(C)CC(=O)O | 0.0 |
| CC(C)(C)CC(=O)C[N+](=O)[O-] | 325.7 |